**Geometry and vibrations, computed (isolated molecules, Å, at the energy minimum)**

O=S(=O)(NC1COC1)[C@H]1CSNC[C@@H]2CC[C@@H]21, C10H18N2O3S2

Frequencies (harmonic, cm-1): 28, 31, 43, 70, 101, 119, 138, 140, 170, 195, 234, 276, 277, 294, 317, 329, 351, 384, 414, 467, 488, 503, 533, 574, 602, 622, 683, 723, 748, 775, 800, 836, 848, 884, 895, 898, 904, 926, 960, 988, 1004, 1004, 1023, 1025, 1059, 1066, 1093, 1115, 1130, 1147, 1151, 1159, 1167, 1182, 1195, 1208, 1217, 1228, 1244, 1259, 1263, 1266, 1277, 1290, 1300, 1304, 1317, 1327, 1357, 1365, 1388, 1396, 1405, 1444, 1449, 1469, 1484, 1488, 1506, 1512, 1536, 3021, 3025, 3038, 3041, 3046, 3049, 3057, 3065, 3068, 3081, 3106, 3109, 3118, 3122, 3133, 3147, 3530, 3548
Zero-point energy: 7.916 eV
Entropy at 298.15 K (vibrations below 60 cm^-1 counted as 60): 547.7 J/(mol K)
Rotational constants (GHz): 0.643, 0.242, 0.210

35
O=S(=O)(NC1COC1)[C@H]1CSNC[C@@H]2CC[C@@H]21 C10H18N2O3S2
O -1.011 -1.650 1.148
S -1.492 -0.689 0.201
O -2.757 -0.046 0.387
N -1.549 -1.380 -1.294
C -0.742 -2.563 -1.509
C -0.864 -3.220 -2.886
O -0.981 -4.520 -2.278
C -1.198 -3.928 -0.976
C -0.229 0.560 0.009
C -0.672 1.613 -1.001
S 0.727 2.369 -1.867
N 1.548 3.274 -0.719
C 2.055 2.603 0.472
C 1.018 2.355 1.555
C 1.617 1.662 2.804
C 1.021 0.323 2.325
C 0.082 1.117 1.393
H -2.516 -1.463 -1.584
H 0.287 -2.340 -1.240
H -1.780 -2.938 -3.414
H -0.013 -3.150 -3.559
H -2.254 -3.946 -0.694
H -0.595 -4.394 -0.202
H 0.635 0.018 -0.386
H -1.292 2.373 -0.527
H -1.254 1.154 -1.803
H 1.059 4.130 -0.493
H 2.841 3.235 0.896
H 2.528 1.673 0.150
H 0.492 3.292 1.748
H 2.700 1.718 2.908
H 1.155 2.011 3.725
H 0.555 -0.327 3.058
H 1.741 -0.260 1.750
H -0.860 1.334 1.903

O=S(=O)(N[C@H]1CO[C@H]2CCN[C@H]2C1)[C@H]1CC[C@H](CO)C1, C13H24N2O4S

Frequencies (harmonic, cm-1): 6, 21, 29, 46, 66, 107, 117, 135, 147, 162, 203, 226, 241, 257, 264, 282, 312, 337, 362, 376, 420, 438, 452, 475, 491, 492, 537, 550, 594, 614, 638, 652, 671, 759, 790, 793, 826, 856, 877, 881, 901, 905, 924, 937, 945, 960, 975, 981, 994, 1016, 1026, 1039, 1046, 1050, 1064, 1095, 1098, 1105, 1107, 1130, 1133, 1151, 1170, 1176, 1185, 1197, 1221, 1238, 1245, 1255, 1260, 1280, 1283, 1286, 1290, 1294, 1299, 1316, 1322, 1323, 1335, 1338, 1340, 1358, 1376, 1377, 1380, 1387, 1398, 1403, 1416, 1440, 1454, 1457, 1481, 1491, 1495, 1497, 1509, 1514, 1526, 1527, 2973, 2978, 2983, 3031, 3033, 3040, 3050, 3053, 3060, 3063, 3073, 3080, 3083, 3097, 3103, 3104, 3116, 3119, 3125, 3134, 3144, 3496, 3522, 3856
Zero-point energy: 10.448 eV
Entropy at 298.15 K (vibrations below 60 cm^-1 counted as 60): 591.7 J/(mol K)
Rotational constants (GHz): 0.827, 0.134, 0.132

44
O=S(=O)(N[C@H]1CO[C@H]2CCN[C@H]2C1)[C@H]1CC[C@H](CO)C1 C13H24N2O4S
O 0.705 1.365 -2.002
S -0.200 0.453 -1.370
O -0.877 -0.552 -2.137
N 0.621 -0.245 -0.142
C 0.301 -1.625 0.239
C 0.859 -2.648 -0.773
O 1.348 -3.812 -0.130
C 2.489 -3.564 0.677
C 3.774 -3.300 -0.130
C 4.360 -2.032 0.485
N 3.159 -1.306 0.908
C 2.317 -2.314 1.567
C 0.858 -1.907 1.635
C -1.453 1.386 -0.536
C -0.932 2.508 0.353
C -2.196 3.332 0.592
C -2.956 3.299 -0.749
C -4.449 3.152 -0.559
O -4.905 4.254 0.213
C -2.371 2.102 -1.536
H 1.622 -0.093 -0.227
H -0.785 -1.700 0.269
H 0.086 -2.977 -1.460
H 1.648 -2.166 -1.358
H 2.579 -4.455 1.293
H 4.461 -4.142 -0.092
H 3.511 -3.131 -1.173
H 5.006 -2.286 1.335
H 4.938 -1.441 -0.222
H 3.387 -0.550 1.543
H 2.692 -2.548 2.572
H 0.720 -1.025 2.262
H 0.298 -2.728 2.084
H -2.013 0.655 0.054
H -0.467 2.142 1.266
H -0.193 3.085 -0.206
H -1.988 4.345 0.928
H -2.806 2.857 1.365
H -2.779 4.225 -1.297
H -4.655 2.206 -0.043
H -4.950 3.126 -1.531
H -5.851 4.168 0.340
H -3.137 1.436 -1.929
H -1.776 2.453 -2.379